# Bond strengths, calculated (gas phase, 298.15 K, ±0.4 kcal/mol)

## FC(F)CCCl

| bond | radicals formed | bond dissociation enthalpy (kcal/mol) |
| --- | --- | --- |
| C-F | [F] + F[CH]CCCl | 121.4 |
| C-H | F[C](F)CCCl + [H] | 102.1 |
| C-H | FC(F)[CH]CCl + [H] | 101.7 |
| C-H | FC(F)C[CH]Cl + [H] | 98.0 |
| C-C | F[CH]F + [CH2]CCl | 95.1 |
| C-C | [CH2]C(F)F + [CH2]Cl | 90.6 |
| C-Cl | [CH2]CC(F)F + [Cl] | 84.3 |

## FC(F)CCS

| bond | radicals formed | bond dissociation enthalpy (kcal/mol) |
| --- | --- | --- |
| C-F | [F] + F[CH]CCS | 121.3 |
| C-H | F[C](F)CCS + [H] | 101.4 |
| C-H | FC(F)[CH]CS + [H] | 100.6 |
| C-C | F[CH]F + [CH2]CS | 94.7 |
| C-H | FC(F)C[CH]S + [H] | 94.1 |
| S-H | FC(F)CC[S] + [H] | 87.1 |
| C-C | [CH2]C(F)F + [CH2]S | 85.5 |
| C-S | [CH2]CC(F)F + [SH] | 74.4 |

## FC(F)CCc1ccc(C(F)(F)F)cc1

| bond | radicals formed | bond dissociation enthalpy (kcal/mol) |
| --- | --- | --- |
| C-F | [F] + F[CH]CCc1ccc(C(F)(F)F)cc1 | 121.2 |
| C-F | F[C](F)c1ccc(CCC(F)F)cc1 + [F] | 119.3 |
| C-H | FC(F)CCc1c[c]c(C(F)(F)F)cc1 + [H] | 114.2 |
| C-H | FC(F)CCc1[c]cc(C(F)(F)F)cc1 + [H] | 113.5 |
| C-C | FC(F)CCc1cc[c]cc1 + F[C](F)F | 110.7 |
| C-C | [CH2]CC(F)F + FC(F)(F)c1cc[c]cc1 | 103.4 |
| C-H | FC(F)[CH]Cc1ccc(C(F)(F)F)cc1 + [H] | 101.8 |
| C-H | F[C](F)CCc1ccc(C(F)(F)F)cc1 + [H] | 101.4 |
| C-C | F[CH]F + [CH2]Cc1ccc(C(F)(F)F)cc1 | 96.2 |
| C-H | FC(F)C[CH]c1ccc(C(F)(F)F)cc1 + [H] | 88.8 |
| C-C | [CH2]C(F)F + [CH2]c1ccc(C(F)(F)F)cc1 | 79.9 |

## FC(F)CCc1ccccc1

| bond | radicals formed | bond dissociation enthalpy (kcal/mol) |
| --- | --- | --- |
| C-F | [F] + F[CH]CCc1ccccc1 | 121.6 |
| C-H | FC(F)CCc1cc[c]cc1 + [H] | 113.0 |
| C-H | FC(F)CCc1[c]cccc1 + [H] | 113.0 |
| C-H | FC(F)CCc1c[c]ccc1 + [H] | 112.7 |
| C-C | [CH2]CC(F)F + [c]1ccccc1 | 103.1 |
| C-H | FC(F)[CH]Cc1ccccc1 + [H] | 101.8 |
| C-H | F[C](F)CCc1ccccc1 + [H] | 101.4 |
| C-C | F[CH]F + [CH2]Cc1ccccc1 | 96.7 |
| C-H | FC(F)C[CH]c1ccccc1 + [H] | 89.6 |
| C-C | [CH2]C(F)F + [CH2]c1ccccc1 | 80.3 |

## FCCC1CO1

| bond | radicals formed | bond dissociation enthalpy (kcal/mol) |
| --- | --- | --- |
| C-F | [F] + [CH2]CC1CO1 | 113.3 |
| C-H | FCCC1[CH]O1 + [H] | 103.7 |
| C-H | FCC[C]1CO1 + [H] | 102.8 |
| C-H | F[CH]CC1CO1 + [H] | 100.2 |
| C-H | FC[CH]C1CO1 + [H] | 98.1 |
| C-C | [CH2]CF + [CH]1CO1 | 97.1 |
| C-C | [CH2]F + [CH2]C1CO1 | 89.9 |

## FCCCC1CC1

| bond | radicals formed | bond dissociation enthalpy (kcal/mol) |
| --- | --- | --- |
| C-F | [F] + [CH2]CCC1CC1 | 113.3 |
| C-H | FCCCC1[CH]C1 + [H] | 108.8 |
| C-H | FCCC[C]1CC1 + [H] | 106.2 |
| C-H | FC[CH]CC1CC1 + [H] | 100.0 |
| C-H | F[CH]CCC1CC1 + [H] | 99.6 |
| C-C | [CH2]CCF + [CH]1CC1 | 98.5 |
| C-H | FCC[CH]C1CC1 + [H] | 97.3 |
| C-C | [CH2]F + [CH2]CC1CC1 | 92.1 |
| C-C | [CH2]CF + [CH2]C1CC1 | 87.5 |